Computed deprotonation enthalpies (isolated molecules, 298.15 K, machine-learned potential, ±0.5 kcal/mol)

C=CC1CCCC1CO

ion formed	atom	deprotonation enthalpy (kcal/mol)
C=CC1CCCC1C[O-]	O	372.3

C=CC1CCCC1O

ion formed	atom	deprotonation enthalpy (kcal/mol)
C=CC1CCCC1[O-]	O	370.9